Proton affinities of C=C(C)C1CCN1, calculated (isolated molecules, 298.15 K, ±1.8 kJ/mol):

| ion formed | atom | proton affinity (kJ/mol) |
| --- | --- | --- |
| C=C(C)C1CC[NH2+]1 | N | 951.0 |